# Reaction thermochemistry (calculated, isolated molecules, 298.15 K, ±0.4 to 0.9 kcal/mol)

reaction: reaction enthalpy (kcal/mol)
CC(C)C(CP(C)C)=NO + chlorine (ClCl) ⇌ CC(CCl)C(CP(C)C)=NO + hydrogen chloride (Cl): -28.8
CC(C)C(Cc1ccncc1)=NO + nitric acid (O[N+](=O)[O-]) ⇌ CC(C)C(Cc1ccnc([N+](=O)[O-])c1)=NO + water (O): -29.3
CC(C)CC(=NO)N(C)C + chlorine (ClCl) ⇌ CC(CCl)CC(=NO)N(C)C + hydrogen chloride (Cl): -29.7
CC(C)CC(CCO)=NO + chlorine (ClCl) ⇌ CC(C)(Cl)CC(CCO)=NO + hydrogen chloride (Cl): -32.1
CC(CCO)=NO + hydrogen ([H][H]) ⇌ CC(CCO)NO: -11.6
CC(CCl)=NO + chlorine (ClCl) ⇌ CC(=NO)C(Cl)Cl + hydrogen chloride (Cl): -24.2
CC(CN)=NO + chlorine (ClCl) ⇌ NCC(CCl)=NO + hydrogen chloride (Cl): -26.2
CC(CO)=NO + hydrogen ([H][H]) ⇌ CC(CO)NO: -12.4